Calculated positions (bohr), relaxed positions (bohr), forces (hartree/bohr, ±0.00018) and work on the way back, half of force times distance (hartree), distorted molecules. Atoms in the order of the SMILES, hydrogens last

CC(=O)O/C=C/C1CC1

atom x y z x0 y0 z0 Fx Fy Fz work
C1 -1.120 -4.834 -5.507 -1.115 -4.890 -5.378 -0.0353 -0.0241 0.0228 0.0021
C2 -1.375 -3.866 -2.840 -1.230 -3.915 -2.726 0.0049 -0.0273 0.0357 0.0031
O3 -2.283 -4.682 -0.953 -2.435 -4.811 -1.026 -0.0624 -0.0649 0.0130 0.0085
O4 0.017 -1.973 -2.389 0.240 -1.822 -2.488 0.0988 0.1337 -0.0360 0.0229
C5 0.324 -0.556 -0.074 0.316 -0.684 -0.134 -0.1118 -0.1315 0.0157 0.0084
C6 1.472 1.531 0.229 1.700 1.384 0.183 0.0478 0.0027 -0.0442 0.0063
C7 1.846 2.699 2.620 1.863 2.779 2.598 -0.0240 0.0175 -0.0090 0.0006
C8 -0.308 2.518 4.413 -0.192 2.616 4.545 0.0670 0.0332 0.0766 0.0106
C9 0.403 5.030 2.968 0.142 5.008 3.049 -0.1182 -0.0211 -0.0392 0.0141
H10 -1.703 -3.313 -6.700 -1.829 -3.455 -6.667 -0.0019 0.0036 -0.0146 -0.0004
H11 0.816 -5.317 -5.780 0.839 -5.271 -5.891 0.0141 -0.0002 -0.0048 0.0004
H12 -2.308 -6.594 -5.710 -2.239 -6.595 -5.527 0.0118 0.0240 -0.0007 0.0003
H13 -0.942 -1.658 1.329 -0.794 -1.602 1.305 0.0286 0.0275 -0.0169 0.0031
H14 2.605 1.849 -1.411 2.758 2.112 -1.414 0.0101 0.0250 -0.0084 0.0041
H15 3.706 3.038 3.060 3.760 3.000 3.332 0.0420 -0.0086 0.0232 0.0045
H16 -1.830 1.396 3.896 -1.825 1.470 4.127 -0.0257 -0.0111 -0.0091 -0.0015
H17 0.296 2.372 6.607 0.363 2.630 6.506 -0.0189 0.0058 -0.0566 0.0030
H18 -1.356 5.389 1.504 -1.243 5.405 1.605 0.0536 -0.0060 0.0325 0.0046
H19 0.822 6.668 3.952 0.914 6.641 3.995 0.0193 0.0219 0.0199 0.0010

Sum of the work: 0.0954 hartree. Energy above the relaxed shape: 0.0975 hartree

C=C[C@@H](C#N)S/C=C/C(=C)C

atom x y z x0 y0 z0 Fx Fy Fz work
C1 -4.937 0.358 2.425 -5.164 0.679 2.318 -0.1388 0.1322 -0.0853 0.0415
C2 -3.366 0.903 4.061 -3.366 0.903 4.061 0.0963 -0.0082 0.0858 0.0000
C3 -1.641 -1.190 4.890 -1.641 -1.190 4.890 0.0138 -0.0012 0.0122 0.0000
C4 -2.342 -3.637 3.814 -2.342 -3.637 3.814 0.0014 -0.0004 0.0014 0.0000
N5 -2.895 -5.527 2.865 -2.895 -5.527 2.865 0.0003 0.0000 0.0002 0.0000
S6 1.665 -0.471 4.147 1.665 -0.471 4.147 0.0007 -0.0007 0.0007 0.0000
C7 1.533 -0.555 0.846 1.533 -0.555 0.846 0.0001 0.0007 -0.0004 0.0000
C8 2.687 1.200 -0.575 2.687 1.200 -0.575 -0.0002 -0.0008 0.0001 0.0000
C9 2.865 1.094 -3.325 2.865 1.094 -3.325 -0.0001 0.0001 0.0000 0.0000
C10 4.096 2.933 -4.562 4.096 2.933 -4.562 0.0002 0.0003 0.0002 0.0000
C11 1.646 -1.069 -4.690 1.646 -1.069 -4.690 -0.0001 -0.0004 0.0006 0.0000
H12 -5.550 -1.105 1.397 -5.550 -1.105 1.397 -0.0067 -0.0634 -0.0265 0.0000
H13 -6.301 2.289 1.792 -6.301 2.289 1.792 0.0375 -0.0572 0.0160 0.0000
H14 -2.985 2.701 4.958 -2.985 2.701 4.958 -0.0053 0.0000 -0.0050 0.0000
H15 -1.644 -1.358 6.944 -1.644 -1.358 6.944 0.0009 -0.0013 0.0009 0.0000
H16 0.619 -2.191 0.021 0.619 -2.191 0.021 0.0001 0.0000 -0.0001 0.0000
H17 3.570 2.803 0.346 3.570 2.803 0.346 0.0000 0.0001 0.0000 0.0000
H18 4.256 2.920 -6.597 4.256 2.920 -6.597 0.0000 0.0000 -0.0001 0.0000
H19 4.970 4.479 -3.551 4.970 4.479 -3.551 -0.0001 -0.0001 -0.0001 0.0000
H20 1.882 -0.870 -6.720 1.882 -0.870 -6.720 0.0000 0.0000 -0.0003 0.0000
H21 2.474 -2.866 -4.109 2.474 -2.866 -4.109 -0.0002 0.0002 -0.0001 0.0000
H22 -0.371 -1.162 -4.274 -0.371 -1.162 -4.274 0.0002 0.0001 -0.0001 0.0000

Sum of the work: 0.0415 hartree. Energy above the relaxed shape: 0.0469 hartree

NC(=O)[C@@H]1CCC[C@H](ON=O)C1

atom x y z x0 y0 z0 Fx Fy Fz work
N1 4.044 -4.209 -2.626 4.196 -4.236 -2.426 0.1323 -0.0025 0.1720 0.0273
C2 3.824 -2.306 -0.450 3.764 -2.471 -0.612 0.0598 -0.0732 0.0226 0.0024
O3 5.272 -2.039 1.497 5.161 -2.199 1.193 -0.0539 -0.0231 -0.0930 0.0190
C4 1.554 -0.885 -0.844 1.426 -0.853 -0.975 -0.0422 0.0065 0.0248 0.0012
C5 2.370 1.657 -1.178 2.171 1.936 -1.099 -0.0196 0.1344 0.0119 0.0212
C6 -0.238 3.735 -1.175 -0.157 3.620 -1.294 -0.0089 -0.1081 -0.0588 0.0094
C7 -1.986 3.208 1.037 -1.968 3.156 0.900 0.0060 0.0260 0.0006 -0.0007
C8 -2.611 0.492 0.911 -2.693 0.390 1.019 -0.0386 0.0405 0.0246 0.0008
O9 -4.146 0.098 3.028 -4.280 0.054 3.205 -0.0583 -0.0331 0.0192 0.0063
N10 -6.009 -1.669 2.391 -6.095 -1.836 2.718 -0.0515 -0.0156 0.1316 0.0250
O11 -7.303 -2.291 4.534 -7.365 -2.199 4.498 0.0698 0.0345 -0.1193 0.0016
C12 -0.687 -1.270 1.082 -0.394 -1.311 1.227 0.1749 -0.0076 0.0530 0.0296
H13 2.975 -4.052 -4.034 3.033 -4.463 -3.898 -0.0355 -0.0008 -0.0593 -0.0049
H14 5.805 -5.500 -2.197 5.714 -5.360 -2.248 -0.0739 0.0477 -0.0351 0.0076
H15 0.650 -1.426 -2.444 0.487 -1.376 -2.745 -0.0178 -0.0219 -0.0615 0.0102
H16 3.272 2.425 0.558 3.236 2.384 0.611 0.0038 -0.0119 -0.0101 -0.0001
H17 3.694 2.118 -2.825 3.428 2.257 -2.701 -0.0236 -0.0111 0.0206 0.0036
H18 -1.408 3.138 -3.229 -1.132 3.245 -3.079 0.0339 0.0305 0.0582 0.0107
H19 0.331 5.535 -0.888 0.404 5.601 -1.329 0.0246 0.0600 -0.0158 0.0064
H20 -1.096 3.773 2.904 -1.060 3.670 2.682 -0.0077 -0.0106 -0.0212 0.0028
H21 -3.786 4.378 0.844 -3.668 4.305 0.716 0.0229 -0.0166 0.0027 0.0018
H22 -3.647 0.178 -0.698 -3.809 -0.124 -0.643 -0.0326 -0.0054 -0.0425 0.0023
H23 0.554 -0.999 2.935 0.591 -0.908 2.994 -0.0359 -0.0029 -0.0237 -0.0015
H24 -0.945 -3.208 1.019 -0.994 -3.284 1.281 -0.0280 -0.0357 -0.0013 0.0019

Sum of the work: 0.1838 hartree. Energy above the relaxed shape: 0.2037 hartree

N#C[C@@H]1COC(=O)[C@H]1CO

atom x y z x0 y0 z0 Fx Fy Fz work
N1 -6.011 -0.201 2.124 -5.963 -0.284 2.150 0.1298 -0.0218 -0.0284 0.0037
C2 -3.763 -0.597 1.626 -3.853 -0.623 1.694 -0.1699 0.0256 0.0377 0.0086
C3 -1.226 -1.045 1.062 -1.184 -0.992 1.134 0.0481 0.0459 0.0211 0.0030
C4 0.556 -0.963 3.549 0.491 -0.947 3.498 -0.0186 0.0021 -0.0712 0.0024
O5 2.979 -0.343 2.591 2.941 -0.230 2.590 0.0031 0.0103 -0.0061 0.0005
C6 2.741 0.880 0.352 2.743 0.967 0.341 -0.0425 0.0135 0.0127 0.0005
O7 4.353 1.840 -0.812 4.536 1.708 -0.817 0.0551 0.0090 -0.0178 0.0045
C8 0.020 1.171 -0.489 -0.010 1.117 -0.453 -0.0218 -0.0185 0.0304 0.0014
C9 -0.302 0.943 -3.274 -0.279 0.831 -3.297 -0.0117 -0.0379 -0.0179 0.0022
O10 0.821 -1.411 -4.140 0.834 -1.444 -4.147 0.0063 0.0073 -0.0001 -0.0001
H11 -0.998 -2.703 0.020 -0.939 -2.777 0.132 0.0064 -0.0301 -0.0140 0.0005
H12 0.697 -2.748 4.264 0.667 -2.774 4.410 0.0017 -0.0449 0.0263 0.0025
H13 -0.234 0.341 4.806 -0.166 0.454 4.856 -0.0027 0.0236 0.0214 0.0018
H14 -0.771 3.020 0.097 -0.741 2.955 0.147 0.0078 -0.0090 0.0038 0.0005
H15 -2.386 0.623 -3.736 -2.272 0.750 -3.801 0.0288 0.0142 0.0043 0.0024
H16 0.526 2.562 -4.213 0.565 2.468 -4.220 -0.0030 0.0022 -0.0050 -0.0001
H17 2.666 -1.342 -4.210 2.629 -1.182 -4.218 -0.0169 0.0087 0.0026 0.0010

Sum of the work: 0.0352 hartree. Energy above the relaxed shape: 0.0365 hartree

O=C(CF)C[C@@H](O)Br

atom x y z x0 y0 z0 Fx Fy Fz work
O1 1.602 1.161 -2.456 1.611 1.173 -2.486 0.0034 -0.0053 0.0022 0.0000
C2 1.455 0.333 -0.314 1.438 0.406 -0.333 -0.0108 0.0190 -0.0086 0.0009
C3 3.886 -0.401 1.005 3.826 -0.372 1.030 -0.0306 0.0159 0.0264 0.0015
F4 3.409 -0.726 3.605 3.411 -0.692 3.582 0.0078 0.0012 -0.0164 0.0002
C5 -1.101 0.239 1.042 -1.043 0.206 1.056 0.0380 -0.0185 0.0161 0.0015
C6 -3.264 -0.085 -0.713 -3.286 -0.122 -0.701 -0.0260 0.0046 -0.0108 0.0001
O7 -3.557 1.776 -2.556 -3.529 1.716 -2.497 0.0066 -0.0098 0.0154 0.0008
Br8 -3.001 -3.434 -2.312 -2.991 -3.561 -2.251 0.0025 -0.0080 -0.0030 0.0004
H9 4.449 -2.124 0.208 4.474 -2.157 0.229 0.0134 -0.0269 -0.0081 0.0005
H10 5.276 1.058 0.728 5.265 1.070 0.756 0.0048 0.0038 0.0010 0.0000
H11 -0.952 -1.313 2.451 -0.965 -1.316 2.432 -0.0082 0.0104 -0.0090 0.0001
H12 -1.224 1.993 2.102 -1.285 1.973 2.109 -0.0037 0.0046 0.0016 0.0001
H13 -5.028 -0.299 0.344 -5.044 -0.253 0.341 0.0041 0.0063 -0.0047 0.0001
H14 -1.883 1.949 -3.280 -1.882 1.928 -3.266 -0.0015 0.0027 -0.0021 0.0000

Sum of the work: 0.0062 hartree. Energy above the relaxed shape: 0.0062 hartree